Relaxed molecules: computed positions (Å); atoms in no particular order

atom x y z
H1 3.216 -0.591 -1.103
O2 -1.678 -0.784 -1.839
H3 -0.363 2.615 -0.373
H4 -1.700 -0.545 0.697
H5 0.366 -2.040 1.805
O6 1.257 -0.097 -0.664
C7 0.341 -0.531 0.243
C8 0.870 -1.513 1.015
H9 -0.736 1.258 2.044
C10 2.389 -0.820 -0.457
C11 -0.988 0.143 0.234
H12 -1.937 -0.548 -2.739
O13 -0.092 2.408 0.527
H14 -2.032 1.858 0.996
C15 2.216 -1.698 0.559
H16 2.946 -2.392 0.933
O17 -1.608 1.447 -1.701
C18 -1.451 0.367 -1.191
C19 -1.012 1.463 1.012

Bonds of each atom but hydrogen, with their lengths:
O2: H12 0.966, C18 1.340
O6: C7 1.360, C10 1.359
C7: O6 1.360, C8 1.357, C11 1.490
C8: H5 1.075, C7 1.357, C15 1.433
C10: H1 1.074, O6 1.359, C15 1.354
C11: H4 1.093, C7 1.490, C18 1.515, C19 1.532
O13: H3 0.962, C19 1.405
C15: C8 1.433, C10 1.354, H16 1.074
O17: C18 1.205
C18: O2 1.340, C11 1.515, O17 1.205
C19: H9 1.088, C11 1.532, O13 1.405, H14 1.094

Double bond: O17=C18
Aromatic bonds: O6:C7, O6:C10, C7:C8, C8:C15, C10:C15

C11 [C@H]: H4, C19, C7 anticlockwise seen from C18

SMILES: O=C(O)[C@H](CO)c1ccco1

Atoms in the order of the SMILES: O17, C18, O2, C11, C19, O13, C7, C8, C15, C10, O6


atom x y z
H1 0.438 -1.682 -1.710
H2 2.335 1.557 1.501
H3 -0.069 1.676 0.890
C4 0.026 0.001 -0.442
C5 -1.413 0.029 -0.808
Cl6 4.391 -0.200 0.648
C7 2.713 -0.125 0.231
C8 1.910 0.853 0.801
C9 -2.503 -0.118 0.209
C10 -2.185 -0.253 1.612
H11 -1.648 -0.418 -1.767
H12 -2.905 1.411 -1.087
N13 -2.202 1.185 -0.394
C14 0.848 -0.972 -1.005
N15 -1.935 -0.384 2.733
H16 -3.401 -0.639 -0.094
C17 0.566 0.914 0.460
H18 2.837 -1.793 -1.108
C19 2.195 -1.043 -0.673

Bonds of each atom but hydrogen, with their lengths:
C4: C5 1.485, C14 1.393, C17 1.392
C5: C4 1.485, C9 1.498, H11 1.084, N13 1.460
Cl6: C7 1.731
C7: Cl6 1.731, C8 1.388, C19 1.389
C8: H2 1.080, C7 1.388, C17 1.388
C9: C5 1.498, C10 1.445, N13 1.467, H16 1.082
C10: C9 1.445, N15 1.156
N13: C5 1.460, C9 1.467, H12 1.013
C14: H1 1.081, C4 1.393, C19 1.389
N15: C10 1.156
C17: H3 1.081, C4 1.392, C8 1.388
C19: C7 1.389, C14 1.389, H18 1.079

Triple bond: C10#N15
Aromatic bonds: C4:C14, C4:C17, C7:C8, C7:C19, C8:C17, C14:C19

SMILES: N#C[C@H]1N[C@H]1c1ccc(Cl)cc1

Atoms in the order of the SMILES: N15, C10, C9, N13, C5, C4, C17, C8, C7, Cl6, C19, C14


atom x y z
C1 -0.101 -0.459 -1.439
C2 -1.403 1.568 -0.689
C3 -1.739 -0.633 2.180
C4 0.361 1.674 -2.422
H5 -2.565 2.565 2.115
H6 -2.817 -0.695 2.100
C7 -2.900 2.041 1.219
C8 1.344 1.098 -3.216
C9 -1.756 1.302 0.581
H10 -0.669 -1.082 -0.762
C11 1.014 -0.514 2.412
H12 -3.684 1.350 1.532
H13 0.156 2.734 -2.509
H14 2.092 -0.458 2.503
H15 -1.935 2.370 -1.191
C16 2.712 -0.882 -3.966
H17 2.750 -0.434 -4.959
H18 1.893 -2.124 4.228
H19 1.897 1.715 -3.914
C20 -0.365 0.912 -1.504
C21 -1.076 -1.538 2.997
H22 1.061 -2.097 -2.173
H23 0.444 -2.815 4.655
H24 3.688 -0.736 -3.501
H25 -1.637 -2.288 3.539
C26 0.343 0.379 1.591
C27 -1.046 0.332 1.449
C28 0.312 -1.489 3.125
H29 0.906 1.123 1.044
C30 0.879 -1.032 -2.240
N31 0.990 -2.431 3.902
H32 2.557 -1.954 -4.082
C33 1.626 -0.265 -3.133
H34 -3.337 2.760 0.529

Bonds of each atom but hydrogen, with their lengths:
C1: H10 1.081, C20 1.398, C30 1.389
C2: C9 1.345, H15 1.085, C20 1.474
C3: H6 1.083, C21 1.388, C27 1.395
C4: C8 1.389, H13 1.083, C20 1.397
C7: H5 1.091, C9 1.504, H12 1.091, H34 1.088
C8: C4 1.389, H19 1.083, C33 1.394
C9: C2 1.345, C7 1.504, C27 1.483
C11: H14 1.083, C26 1.386, C28 1.397
C16: H17 1.090, H24 1.091, H32 1.089, C33 1.501
C20: C1 1.398, C2 1.474, C4 1.397
C21: C3 1.388, H25 1.082, C28 1.395
C26: C11 1.386, C27 1.397, H29 1.082
C27: C3 1.395, C9 1.483, C26 1.397
C28: C11 1.397, C21 1.395, N31 1.397
C30: C1 1.389, H22 1.083, C33 1.394
N31: H18 1.008, H23 1.006, C28 1.397
C33: C8 1.394, C16 1.501, C30 1.394

Double bond: C2=C9
Aromatic bonds: C1:C20, C1:C30, C3:C21, C3:C27, C4:C8, C4:C20, C8:C33, C11:C26, C11:C28, C21:C28, C26:C27, C30:C33

C9=C2 Z: C27 and C20 on the same side

SMILES: C/C(=C/c1ccc(C)cc1)c1ccc(N)cc1

Atoms in the order of the SMILES: C7, C9, C2, C20, C1, C30, C33, C16, C8, C4, C27, C26, C11, C28, N31, C21, C3


atom x y z
C1 -0.135 -0.167 -0.813
H2 1.489 -2.557 -1.111
C3 -0.541 1.090 -0.584
O4 1.230 2.441 0.336
H5 1.797 1.672 0.472
H6 -2.363 -4.063 -0.240
H7 -0.561 -0.725 -1.636
H8 -1.272 1.524 -1.258
C9 -0.096 1.976 0.554
N10 -1.007 3.076 0.663
C11 -1.415 -3.586 -0.229
O12 1.616 -0.313 0.786
C13 0.960 -2.384 -0.170
C14 0.857 -0.875 0.015
H15 -0.130 1.411 1.488
C16 -0.335 -3.054 -0.209
H17 -0.924 3.663 -0.159
H18 -0.751 3.647 1.458
H19 1.580 -2.773 0.634

Bonds of each atom but hydrogen, with their lengths:
C1: C3 1.341, H7 1.082, C14 1.473
C3: C1 1.341, H8 1.085, C9 1.509
O4: H5 0.965, C9 1.422
C9: C3 1.509, O4 1.422, N10 1.432, H15 1.092
N10: C9 1.432, H17 1.013, H18 1.012
C11: H6 1.061, C16 1.204
O12: C14 1.219
C13: H2 1.093, C14 1.524, C16 1.459, H19 1.087
C14: C1 1.473, O12 1.219, C13 1.524
C16: C11 1.204, C13 1.459

Double bonds: C1=C3, O12=C14
Triple bond: C11#C16

C9 [C@H]: H15, N10, O4 anticlockwise seen from C3
C1=C3 Z: C14 and C9 on the same side

SMILES: C#CCC(=O)/C=C\[C@H](N)O

Atoms in the order of the SMILES: C11, C16, C13, C14, O12, C1, C3, C9, N10, O4